## Geometry and vibrations (computed, isolated molecules, Å, at the energy minimum)

### CCOc1nnn(C(=O)O[C@@H](NO)C(C)=O)c1Br, C8H11BrN4O5

Vibrational wavenumbers, cm⁻¹: 13, 25, 35, 53, 64, 72, 86, 97, 110, 115, 148, 161, 190, 222, 251, 255, 269, 287, 311, 323, 350, 365, 386, 418, 510, 558, 581, 600, 641, 666, 720, 757, 776, 820, 868, 873, 907, 929, 973, 989, 1046, 1051, 1065, 1071, 1127, 1142, 1187, 1200, 1203, 1235, 1277, 1286, 1309, 1334, 1362, 1389, 1397, 1402, 1412, 1434, 1475, 1477, 1483, 1494, 1504, 1509, 1530, 1641, 1798, 1813, 3046, 3054, 3056, 3102, 3121, 3126, 3136, 3143, 3170, 3491, 3827
Zero-point energy: 554.5 kJ/mol
Entropy at 298.15 K (vibrations below 60 cm^-1 counted as 60): 610.0 J/(mol K)
Rotational constants (GHz): 0.578, 0.170, 0.142

29
CCOc1nnn(C(=O)O[C@@H](NO)C(C)=O)c1Br
C 0.05 0.23 -6.12
C 0.15 -0.41 -4.77
O -0.24 0.58 -3.80
C -0.19 0.19 -2.53
N 0.16 -1.06 -2.12
N 0.11 -1.12 -0.83
N -0.28 0.10 -0.38
C -0.41 0.36 1.00
O -0.74 1.44 1.43
O -0.14 -0.71 1.71
C -0.18 -0.48 3.13
N 0.11 -1.68 3.83
O -0.92 -2.63 3.58
C 0.90 0.54 3.54
C 0.55 1.43 4.69
O 1.95 0.55 2.96
C -0.49 0.95 -1.44
Br -1.03 2.71 -1.39
H 0.34 -0.48 -6.89
H 0.71 1.10 -6.19
H -0.97 0.56 -6.32
H -0.51 -1.28 -4.68
H 1.17 -0.74 -4.55
H -1.18 -0.13 3.40
H 0.95 -2.08 3.43
H -1.19 -2.89 4.46
H 0.13 0.84 5.51
H -0.22 2.13 4.35
H 1.42 1.98 5.02

### CCOc1nnn([C@@H](CN2CC[C@@H](C(=O)O)OC2)C(C)(C)C)n1, C14H25N5O4

Vibrational wavenumbers, cm⁻¹: 7, 22, 34, 39, 51, 61, 79, 92, 106, 126, 153, 175, 192, 209, 215, 228, 252, 258, 274, 287, 299, 314, 327, 348, 373, 378, 393, 405, 421, 432, 480, 487, 512, 525, 550, 571, 579, 640, 694, 706, 714, 736, 766, 774, 794, 822, 832, 870, 917, 918, 936, 956, 957, 961, 967, 984, 1006, 1037, 1040, 1046, 1055, 1063, 1071, 1093, 1115, 1118, 1125, 1139, 1164, 1166, 1202, 1206, 1220, 1226, 1238, 1246, 1275, 1282, 1287, 1301, 1322, 1334, 1337, 1351, 1369, 1379, 1390, 1392, 1396, 1404, 1408, 1410, 1411, 1423, 1428, 1432, 1438, 1468, 1483, 1487, 1492, 1494, 1496, 1500, 1504, 1509, 1514, 1515, 1517, 1522, 1526, 1591, 1845, 2978, 3010, 3030, 3033, 3035, 3038, 3040, 3049, 3056, 3078, 3086, 3105, 3108, 3108, 3110, 3111, 3114, 3118, 3127, 3128, 3129, 3131, 3134, 3151, 3774
Zero-point energy: 1075.4 kJ/mol
Entropy at 298.15 K (vibrations below 60 cm^-1 counted as 60): 665.4 J/(mol K)
Rotational constants (GHz): 0.277, 0.211, 0.140

48
CCOc1nnn([C@@H](CN2CC[C@@H](C(=O)O)OC2)C(C)(C)C)n1
C 4.69 -0.48 -1.42
C 4.14 0.77 -2.07
O 3.01 1.28 -1.34
C 1.86 0.64 -1.53
N 1.67 -0.37 -2.40
N 0.39 -0.70 -2.26
N -0.10 0.09 -1.34
C -1.50 0.02 -0.93
C -1.60 -0.05 0.59
N -1.43 -1.41 1.11
C -0.08 -1.96 0.98
C 0.92 -1.27 1.91
C 0.35 -1.29 3.33
C 1.21 -0.48 4.26
O 0.94 0.58 4.76
O 2.40 -1.10 4.45
O -0.95 -0.75 3.37
C -1.82 -1.48 2.49
C -2.32 1.18 -1.56
C -1.95 1.32 -3.04
C -2.08 2.51 -0.85
C -3.80 0.81 -1.47
N 0.77 0.96 -0.84
H 4.96 -0.29 -0.39
H 5.58 -0.80 -1.96
H 3.96 -1.29 -1.46
H 3.84 0.58 -3.10
H 4.86 1.58 -2.04
H -1.85 -0.92 -1.37
H -0.90 0.67 1.03
H -2.60 0.26 0.88
H 0.24 -1.93 -0.05
H -0.15 -3.02 1.26
H 1.08 -0.24 1.59
H 1.88 -1.78 1.89
H 0.34 -2.32 3.69
H 2.92 -0.52 5.03
H -1.83 -2.53 2.79
H -2.80 -1.04 2.63
H -2.07 0.37 -3.57
H -2.60 2.06 -3.50
H -0.92 1.65 -3.16
H -1.03 2.78 -0.86
H -2.41 2.48 0.19
H -2.65 3.29 -1.35
H -4.00 -0.14 -1.99
H -4.40 1.58 -1.94
H -4.15 0.71 -0.44

### CCOc1nnn([C@@H](CN2CC[C@H](C(=O)O)OC2)C(C)(C)C)n1, C14H25N5O4

Vibrational wavenumbers, cm⁻¹: 14, 33, 40, 48, 49, 61, 85, 91, 100, 127, 146, 184, 192, 213, 216, 230, 261, 261, 273, 293, 307, 314, 323, 354, 363, 387, 398, 416, 424, 435, 479, 491, 511, 528, 539, 581, 610, 674, 678, 690, 710, 738, 767, 784, 790, 835, 846, 871, 910, 915, 939, 950, 957, 959, 967, 978, 998, 1017, 1034, 1046, 1056, 1071, 1078, 1088, 1106, 1114, 1122, 1130, 1175, 1198, 1207, 1214, 1225, 1243, 1246, 1247, 1273, 1284, 1288, 1311, 1321, 1336, 1348, 1358, 1373, 1382, 1390, 1392, 1396, 1402, 1405, 1408, 1410, 1415, 1425, 1432, 1436, 1465, 1482, 1487, 1490, 1494, 1495, 1500, 1501, 1504, 1513, 1514, 1517, 1518, 1526, 1592, 1847, 2988, 3030, 3031, 3033, 3033, 3038, 3039, 3047, 3055, 3072, 3092, 3101, 3106, 3108, 3110, 3113, 3115, 3118, 3119, 3127, 3128, 3128, 3149, 3180, 3695
Zero-point energy: 1076.2 kJ/mol
Entropy at 298.15 K (vibrations below 60 cm^-1 counted as 60): 662.9 J/(mol K)
Rotational constants (GHz): 0.325, 0.204, 0.151

48
CCOc1nnn([C@@H](CN2CC[C@H](C(=O)O)OC2)C(C)(C)C)n1
C 0.10 2.03 3.25
C 1.59 1.81 3.27
O 1.92 0.42 3.44
C 1.74 -0.35 2.38
N 1.89 -1.68 2.45
N 1.66 -2.12 1.23
N 1.38 -1.07 0.49
C 1.03 -1.17 -0.92
C -0.32 -0.50 -1.15
N -1.44 -1.31 -0.69
C -2.67 -1.06 -1.44
C -3.29 0.30 -1.09
C -3.45 0.38 0.42
C -3.94 1.75 0.86
O -4.89 2.28 0.35
O -3.25 2.31 1.86
O -2.23 0.11 1.08
C -1.72 -1.19 0.71
C 2.17 -0.65 -1.83
C 2.22 0.88 -1.88
C 1.94 -1.20 -3.23
C 3.50 -1.18 -1.31
N 1.42 0.09 1.16
H -0.35 1.53 2.39
H -0.35 1.65 4.16
H -0.11 3.10 3.18
H 2.06 2.29 4.12
H 2.06 2.17 2.36
H 0.92 -2.24 -1.08
H -0.44 -0.37 -2.23
H -0.31 0.50 -0.71
H -3.38 -1.85 -1.19
H -2.46 -1.13 -2.50
H -4.26 0.44 -1.57
H -2.64 1.11 -1.42
H -4.21 -0.35 0.74
H -2.53 1.70 2.09
H -2.48 -1.94 0.98
H -0.84 -1.34 1.32
H 1.32 1.30 -2.34
H 3.07 1.19 -2.49
H 2.33 1.31 -0.89
H 1.01 -0.85 -3.67
H 2.75 -0.88 -3.89
H 1.92 -2.29 -3.23
H 4.30 -0.93 -2.01
H 3.77 -0.74 -0.34
H 3.48 -2.26 -1.19

### CCOc1nnn(CN[C@@H]2CC[C@@H]3SCC[C@H](Cl)[C@@]32N)n1, C12H21ClN6OS

Vibrational wavenumbers, cm⁻¹: 7, 36, 56, 70, 90, 93, 104, 116, 169, 175, 186, 213, 234, 241, 246, 266, 277, 318, 350, 353, 364, 386, 404, 418, 422, 440, 483, 498, 508, 550, 575, 585, 643, 661, 693, 707, 727, 739, 769, 779, 794, 825, 833, 865, 888, 921, 943, 955, 986, 993, 1004, 1032, 1038, 1047, 1074, 1076, 1080, 1099, 1107, 1129, 1149, 1168, 1190, 1203, 1204, 1226, 1231, 1243, 1249, 1270, 1280, 1288, 1293, 1314, 1316, 1326, 1330, 1336, 1346, 1351, 1369, 1379, 1391, 1396, 1413, 1423, 1426, 1462, 1473, 1477, 1480, 1492, 1495, 1503, 1513, 1513, 1536, 1589, 1664, 3042, 3046, 3047, 3050, 3065, 3071, 3071, 3078, 3079, 3092, 3095, 3115, 3121, 3129, 3130, 3131, 3144, 3152, 3469, 3565, 3604
Zero-point energy: 922.6 kJ/mol
Entropy at 298.15 K (vibrations below 60 cm^-1 counted as 60): 606.7 J/(mol K)
Rotational constants (GHz): 0.414, 0.202, 0.167

42
CCOc1nnn(CN[C@@H]2CC[C@@H]3SCC[C@H](Cl)[C@@]32N)n1
C -0.74 -0.01 3.62
C -0.53 -1.48 3.90
O 0.86 -1.83 3.79
C 1.31 -2.06 2.57
N 2.61 -2.38 2.36
N 2.71 -2.59 1.07
N 1.52 -2.39 0.55
C 1.29 -2.54 -0.90
N 1.30 -1.36 -1.68
C 0.09 -0.66 -2.05
C 0.29 0.11 -3.38
C -0.56 1.39 -3.27
C -1.43 1.16 -2.04
S -2.24 2.60 -1.32
C -0.83 3.34 -0.47
C -0.18 2.36 0.49
C 0.43 1.15 -0.22
Cl 1.88 1.74 -1.14
C -0.58 0.33 -1.06
N -1.48 -0.38 -0.17
N 0.59 -2.05 1.45
H -0.15 0.60 4.31
H -0.45 0.24 2.60
H -1.79 0.25 3.75
H -1.11 -2.10 3.22
H -0.78 -1.72 4.92
H 2.11 -3.21 -1.19
H 0.34 -3.05 -1.02
H 2.13 -0.80 -1.61
H -0.68 -1.43 -2.20
H 1.34 0.35 -3.51
H -0.01 -0.51 -4.21
H -1.18 1.56 -4.15
H 0.07 2.27 -3.14
H -2.26 0.51 -2.31
H -0.10 3.70 -1.20
H -1.22 4.20 0.06
H -0.93 2.00 1.20
H 0.61 2.85 1.06
H 0.86 0.47 0.51
H -2.12 0.26 0.27
H -0.98 -0.90 0.55